## Electron affinities of radicals, calculated (isolated molecules, 298.15 K, ±0.02 eV)

radical,anion,electron affinity (eV)
COC(=O)c1cc(C([NH])=O)[nH]n1,COC(=O)c1cc(C([NH-])=O)[nH]n1,3.602
COC(=O)C1=N[N]C(C(N)=O)=C1,COC(=O)c1cc(C(N)=O)[n-]n1,4.044